Enthalpies of isomers of C12H13BrS (computed, isolated molecules, 298.15 K, ±3 kJ/mol):

| isomer | relative enthalpy (kJ/mol) |
| --- | --- |
| C=C[C@@H](Br)S/C=C/c1ccc(C)cc1 | 0.0 |
| C=C[C@@H](Cc1ccccc1)S/C=C\Br | 15.8 |
| C=C[C@@H](Br)S/C=C/Cc1ccccc1 | 20.1 |